**Electron affinities of radicals (computed, gas phase, 298.15 K, ±1.8 kJ/mol)**

radical: anion; electron affinity (kJ/mol)
N#C[C]1SCC1O: N#C[C-]1SCC1O; 176
N#CC1SCC1[O]: N#CC1SCC1[O-]; 302